Bond dissociation enthalpies, calculated (isolated molecules, 298.15 K, ±2 kJ/mol)

**CC(=O)CC1CCC=C1NC(C)=O**

bond: radicals formed, bond dissociation enthalpy (kJ/mol)
- C-N: CC(=O)CC1[C]=CCC1 + CC([NH])=O, 485
- C-H: CC(=O)CC1CC[C]=C1NC(C)=O + [H] (hydrogen atom), 484
- C-H: [CH2]C(=O)NC1=CCCC1CC(C)=O + [H] (hydrogen atom), 409
- C-H: CC(=O)CC1[CH]CC=C1NC(C)=O + [H] (hydrogen atom), 405
- C-H: [CH2]C(=O)CC1CCC=C1NC(C)=O + [H] (hydrogen atom), 403
- N-H: CC(=O)CC1CCC=C1[N]C(C)=O + [H] (hydrogen atom), 392
- C-H: CC(=O)[CH]C1CCC=C1NC(C)=O + [H] (hydrogen atom), 381
- C-C: CC(=O)CC1CCC=C1N[C]=O + [CH3] (methyl radical), 370
- C-C: [CH3] (methyl radical) + CC(=O)NC1=CCCC1C[C]=O, 360
- C-C: C[C]=O (acetyl radical) + [CH2]C1CCC=C1NC(C)=O, 360
- C-H: CC(=O)C[C]1CCC=C1NC(C)=O + [H] (hydrogen atom), 353
- C-H: CC(=O)CC1C[CH]C=C1NC(C)=O + [H] (hydrogen atom), 348
- C-N: CC(=O)CC1CCC=C1[NH] + C[C]=O (acetyl radical), 339
- C-C: [CH2]C(C)=O + CC(=O)NC1=CCC[CH]1, 306

**CC(=O)NC1C=CCC1**

- C-H: CC(=O)NC1[C]=CCC1 + [H] (hydrogen atom), 479
- C-H: CC(=O)NC1C=[C]CC1 + [H] (hydrogen atom), 476
- N-H: CC(=O)[N]C1C=CCC1 + [H] (hydrogen atom), 449
- C-H: [CH2]C(=O)NC1C=CCC1 + [H] (hydrogen atom), 412
- C-H: CC(=O)NC1[CH]CC=C1 + [H] (hydrogen atom), 409
- C-N: C[C]=O (acetyl radical) + [NH]C1C=CCC1, 404
- C-C: [CH3] (methyl radical) + O=[C]NC1C=CCC1, 367
- C-H: CC(=O)NC1C=C[CH]C1 + [H] (hydrogen atom), 355
- C-H: CC(=O)N[C]1C=CCC1 + [H] (hydrogen atom), 342
- C-N: CC([NH])=O + [CH]1C=CCC1, 339

**CC(=O)OC1=CCCC1**

- C-H: CC(=O)OC1=[C]CCC1 + [H] (hydrogen atom), 482
- C-O: CC([O])=O + [C]1=CCCC1, 429
- C-H: [CH2]C(=O)OC1=CCCC1 + [H] (hydrogen atom), 411
- C-H: CC(=O)OC1=CC[CH]C1 + [H] (hydrogen atom), 406
- C-C: [CH3] (methyl radical) + O=[C]OC1=CCCC1, 390
- C-H: CC(=O)OC1=CCC[CH]1 + [H] (hydrogen atom), 360
- C-H: CC(=O)OC1=C[CH]CC1 + [H] (hydrogen atom), 355
- C-O: C[C]=O (acetyl radical) + [O]C1=CCCC1, 288